Calculated conformers (isolated molecules, atoms numbered as in the SMILES, hydrogens last, from a machine-learned potential, ±0.4 kJ/mol):

**CC[C@H]1CCN(B(O)O)[C@@]2(O)CCCC[C@@]12NO**

conformer,shape,ΔE (kJ/mol)
1,C1-C2-C3-C4 73°; C5-N6-B7-O8 27°; N6-B7-O8-H29 10°; N6-B7-O9-H30 -176°; N6-C10-O11-H31 70°; C2 on C3 equatorial; B7 on N6 equatorial; O11 on C10 axial; C12 on C10 equatorial; C15 on C16 axial; N17 on C16 equatorial; N6 on C10 axial; O11 on C10 equatorial; N17 on C16 axial; C3 on C16 equatorial; hydrogen bond O18-H···O11 2.07 Å,0.0
2,C1-C2-C3-C4 142°; C5-N6-B7-O8 63°; N6-B7-O8-H29 -172°; N6-B7-O9-H30 11°; N6-C10-O11-H31 -151°; C2 on C3 equatorial; B7 on N6 equatorial; O11 on C10 axial; C12 on C10 equatorial; C15 on C16 axial; N17 on C16 equatorial; N6 on C10 axial; O11 on C10 equatorial; N17 on C16 axial; C3 on C16 equatorial; hydrogen bond O9-H···O11 2.06 Å; hydrogen bond O11-H···O18 1.84 Å,11.4
3,C1-C2-C3-C4 -34°; C5-N6-B7-O8 27°; N6-B7-O8-H29 11°; N6-B7-O9-H30 -176°; N6-C10-O11-H31 70°; C2 on C3 equatorial; B7 on N6 equatorial; O11 on C10 axial; C12 on C10 equatorial; C15 on C16 axial; N17 on C16 equatorial; N6 on C10 axial; O11 on C10 equatorial; N17 on C16 axial; C3 on C16 equatorial; hydrogen bond O18-H···O11 2.05 Å,11.7
4,C1-C2-C3-C4 73°; C5-N6-B7-O8 47°; N6-B7-O8-H29 -173°; N6-B7-O9-H30 16°; N6-C10-O11-H31 -129°; hydrogen bond O9-H···O11 2.08 Å; hydrogen bond O11-H···O18 1.85 Å,20.9

**C=CN1CCO[C@H](C(=O)OC)C1**

conformer,shape,ΔE (kJ/mol)
1,C1-C2-N3-C4 -142°; O6-C7-C8-O9 -1°; C7-C8-O10-C11 -180°,0.0
2,C1-C2-N3-C4 -143°; O6-C7-C8-O9 -174°; C7-C8-O10-C11 178°,2.5
3,C1-C2-N3-C4 -9°; O6-C7-C8-O9 -137°; C7-C8-O10-C11 179°,2.6
4,C1-C2-N3-C4 142°; O6-C7-C8-O9 -134°; C7-C8-O10-C11 179°,3.1
5,C1-C2-N3-C4 -9°; O6-C7-C8-O9 -7°; C7-C8-O10-C11 179°,3.5

**C=Cc1ccc(-c2ccccc2)s1**

conformer,shape,ΔE (kJ/mol)
1,C1-C2-C3-C4 -179°; C5-C6-C7-C8 179°,0.0
2,C1-C2-C3-C4 0°; C5-C6-C7-C8 -180°,5.3

**COCOC(=O)c1cccc(C#N)c1**

conformer,shape,ΔE (kJ/mol)
1,C1-O2-C3-O4 -69°; O2-C3-O4-C5 -85°; C3-O4-C5-O6 -6°; O4-C5-C7-C8 178°,0.0
2,C1-O2-C3-O4 -75°; O2-C3-O4-C5 102°; C3-O4-C5-O6 2°; O4-C5-C7-C8 4°,0.3
3,C1-O2-C3-O4 -72°; O2-C3-O4-C5 179°; C3-O4-C5-O6 0°; O4-C5-C7-C8 179°,1.4
4,C1-O2-C3-O4 72°; O2-C3-O4-C5 -179°; C3-O4-C5-O6 0°; O4-C5-C7-C8 3°,2.4

**N[C@H](C(=O)NC[N+](=O)[O-])c1ccc(Cl)cc1**

conformer,shape,ΔE (kJ/mol)
1,H17-N1-C2-C3 -70°; N1-C2-C3-O4 152°; C2-C3-N5-C6 168°; C3-N5-C6-N7 -79°; N5-C6-N7-O8 -3°,0.0
2,H17-N1-C2-C3 -82°; N1-C2-C3-O4 166°; C2-C3-N5-C6 -168°; C3-N5-C6-N7 87°; N5-C6-N7-O8 7°,2.6
3,H17-N1-C2-C3 -161°; N1-C2-C3-O4 -162°; C2-C3-N5-C6 -167°; C3-N5-C6-N7 78°; N5-C6-N7-O8 178°; hydrogen bond N5-H···N1 2.11 Å,3.8
4,H17-N1-C2-C3 -157°; N1-C2-C3-O4 35°; C2-C3-N5-C6 -164°; C3-N5-C6-N7 81°; N5-C6-N7-O8 -178°,6.1

**CC(=O)CN(C)C(=O)CC#N**

conformer,shape,ΔE (kJ/mol)
1,C1-C2-C4-N5 -167°; C2-C4-N5-C6 -84°; C4-N5-C7-O8 8°; N5-C7-C9-C10 -62°,0.0
2,C1-C2-C4-N5 165°; C2-C4-N5-C6 -83°; C4-N5-C7-O8 -167°; N5-C7-C9-C10 60°,3.5
3,C1-C2-C4-N5 41°; C2-C4-N5-C6 73°; C4-N5-C7-O8 -5°; N5-C7-C9-C10 -66°,4.3
4,C1-C2-C4-N5 -35°; C2-C4-N5-C6 -80°; C4-N5-C7-O8 -6°; N5-C7-C9-C10 -58°,6.7